# Calculated isomers of C15H20ClN3O2S (isolated molecules, 298.15 K, ±0.9 kcal/mol)

| isomer | enthalpy above the lowest of these (kcal/mol) |
| --- | --- |
| O=Cc1cc(CN[C@H](O)[C@]23CCSCN[C@@H]2CC3)cnc1Cl | 3.8 |
| CC(=O)[C@]12CSCO[C@@H]1CC[C@@H](CNc1cnncc1Cl)C2 | 0.0 |